Relaxed molecules: computed positions (Å); atoms in the order of the SMILES, hydrogens last

CP(C)C(=O)/C=C/[C@H](O)C(C)(C)C

Double bonds: C4=O5, C6=C7

Angles: C1–P2–C3 100°, C1–P2–C4 98°, C3–P2–C4 98°, P2–C4–O5 121°, P2–C4–C6 118°, O5–C4–C6 120°, C4–C6–C7 123°, C6–C7–C8 125°, C7–C8–O9 112°, C7–C8–C10 113°, O9–C8–C10 108°, C8–C10–C11 109°, C8–C10–C12 108°, C8–C10–C13 110°, C11–C10–C12 109°, C11–C10–C13 110°, C12–C10–C13 110°

atom,x (Å),y (Å),z (Å)
C1,0.700,-0.436,2.795
P2,0.019,-2.074,2.290
C3,0.957,-3.176,3.404
C4,1.067,-2.315,0.759
O5,1.950,-3.153,0.725
C6,0.788,-1.475,-0.426
C7,-0.342,-0.776,-0.578
C8,-0.677,0.058,-1.779
O9,0.235,-0.143,-2.844
C10,-0.708,1.571,-1.470
C11,-1.704,1.840,-0.344
C12,-1.168,2.305,-2.728
C13,0.679,2.062,-1.065
H14,1.790,-0.435,2.806
H15,0.348,0.340,2.118
H16,0.336,-0.205,3.796
H17,0.772,-4.212,3.126
H18,2.028,-2.987,3.348
H19,0.602,-3.022,4.423
H20,1.557,-1.478,-1.189
H21,-1.099,-0.820,0.198
H22,-1.690,-0.217,-2.100
H23,0.222,-1.074,-3.077
H24,-1.369,1.427,0.607
H25,-2.686,1.420,-0.573
H26,-1.826,2.915,-0.213
H27,-1.210,3.378,-2.536
H28,-2.166,1.976,-3.026
H29,-0.486,2.126,-3.556
H30,1.028,1.568,-0.158
H31,0.647,3.135,-0.876
H32,1.403,1.874,-1.856

CCC/C=C\Cc1ccccc1

Double bond: C4=C5
Aromatic bonds: C7:C8, C7:C12, C8:C9, C9:C10, C10:C11, C11:C12

Angles: C1–C2–C3 113°, C2–C3–C4 112°, C3–C4–C5 128°, C4–C5–C6 127°, C5–C6–C7 111°, C6–C7–C8 120°, C6–C7–C12 121°, C8–C7–C12 119°, C7–C8–C9 121°, C8–C9–C10 120°, C9–C10–C11 120°, C10–C11–C12 120°, C7–C12–C11 121°

atom,x (Å),y (Å),z (Å)
C1,2.369,-0.163,1.731
C2,3.136,0.950,1.030
C3,2.510,1.342,-0.311
C4,1.160,1.970,-0.146
C5,-0.010,1.546,-0.629
C6,-0.259,0.320,-1.464
C7,-1.389,-0.504,-0.898
C8,-1.165,-1.367,0.175
C9,-2.209,-2.098,0.729
C10,-3.498,-1.972,0.218
C11,-3.732,-1.114,-0.850
C12,-2.683,-0.387,-1.403
H13,2.352,-1.064,1.114
H14,1.337,0.132,1.920
H15,2.828,-0.421,2.684
H16,4.167,0.635,0.861
H17,3.180,1.831,1.674
H18,2.457,0.462,-0.955
H19,3.167,2.056,-0.811
H20,1.150,2.879,0.450
H21,-0.895,2.131,-0.405
H22,0.641,-0.288,-1.533
H23,-0.520,0.624,-2.481
H24,-0.166,-1.461,0.579
H25,-2.019,-2.763,1.559
H26,-4.312,-2.538,0.650
H27,-4.729,-1.012,-1.255
H28,-2.869,0.278,-2.236

O=C=C(CS)CCO

Double bonds: O1=C2, C2=C3

Angles: O1–C2–C3 180°, C2–C3–C4 119°, C2–C3–C6 120°, C4–C3–C6 121°, C3–C4–S5 114°, C3–C6–C7 112°, C6–C7–O8 112°

atom,x (Å),y (Å),z (Å)
O1,2.570,1.533,0.797
C2,1.658,0.846,0.568
C3,0.629,0.065,0.312
C4,0.041,-0.744,1.433
S5,0.230,-2.546,1.216
C6,0.096,-0.050,-1.096
C7,-1.285,0.576,-1.232
O8,-1.268,1.966,-0.973
H9,0.456,-0.451,2.394
H10,-1.039,-0.599,1.487
H11,1.567,-2.545,1.203
H12,0.774,0.437,-1.797
H13,0.044,-1.109,-1.360
H14,-1.641,0.460,-2.254
H15,-1.996,0.067,-0.574
H16,-0.835,2.095,-0.125

CC(=O)[C@H]1O[C@@H]1C(N)=O

Double bonds: C2=O3, C7=O9

Angles: C1–C2–O3 124°, C1–C2–C4 118°, O3–C2–C4 119°, C2–C4–O5 117°, C2–C4–C6 120°, O5–C4–C6 59°, C4–O5–C6 62°, C4–C6–O5 59°, C4–C6–C7 119°, O5–C6–C7 117°, C6–C7–N8 114°, C6–C7–O9 120°, N8–C7–O9 125°

atom,x (Å),y (Å),z (Å)
C1,-0.016,-2.222,1.290
C2,0.671,-0.898,1.460
O3,1.245,-0.567,2.472
C4,0.652,0.053,0.300
O5,0.300,-0.483,-0.978
C6,-0.621,0.405,-0.354
C7,-0.786,1.767,-0.966
N8,0.120,2.062,-1.926
O9,-1.654,2.517,-0.572
H10,0.534,-2.816,0.560
H11,-0.042,-2.735,2.244
H12,-1.024,-2.098,0.898
H13,1.449,0.788,0.298
H14,-1.543,-0.035,0.003
H15,0.690,1.328,-2.308
H16,0.024,2.930,-2.418

O=C(/C=C(/O)C1CCC1)CF

Double bonds: O1=C2, C3=C4

Angles: O1–C2–C3 127°, O1–C2–C10 116°, C3–C2–C10 117°, C2–C3–C4 125°, C3–C4–O5 121°, C3–C4–C6 127°, O5–C4–C6 112°, C4–C6–C7 117°, C4–C6–C9 120°, C7–C6–C9 88°, C6–C7–C8 88°, C7–C8–C9 88°, C6–C9–C8 88°, C2–C10–F11 113°

atom,x (Å),y (Å),z (Å)
O1,1.631,-1.512,-0.638
C2,1.957,-0.958,0.400
C3,1.205,0.059,1.119
C4,-0.042,0.476,0.797
O5,-0.651,1.447,1.511
C6,-0.875,0.003,-0.335
C7,-1.014,0.956,-1.553
C8,-2.467,0.459,-1.702
C9,-2.418,0.020,-0.222
C10,3.295,-1.380,0.987
F11,3.613,-0.720,2.161
H12,1.698,0.500,1.976
H13,-0.054,1.752,2.201
H14,-0.508,-0.960,-0.672
H15,-0.986,1.997,-1.230
H16,-0.320,0.805,-2.375
H17,-2.518,-0.402,-2.366
H18,-3.225,1.181,-1.992
H19,-2.754,0.817,0.437
H20,-2.901,-0.913,0.055
H21,3.259,-2.449,1.189
H22,4.073,-1.176,0.254

CS/C=C\OCC(C)(C)C

Double bond: C3=C4

Angles: C1–S2–C3 99°, S2–C3–C4 123°, C3–C4–O5 121°, C4–O5–C6 115°, O5–C6–C7 109°, C6–C7–C8 107°, C6–C7–C9 110°, C6–C7–C10 110°, C8–C7–C9 110°, C8–C7–C10 110°, C9–C7–C10 110°

atom,x (Å),y (Å),z (Å)
C1,2.424,-2.496,3.521
S2,2.007,-1.427,2.132
C3,0.407,-0.940,2.644
C4,-0.439,-0.295,1.838
O5,-0.088,0.024,0.568
C6,-1.169,0.427,-0.263
C7,-0.630,0.852,-1.620
C8,-1.822,1.270,-2.476
C9,0.095,-0.320,-2.276
C10,0.326,2.029,-1.450
H11,3.435,-2.856,3.347
H12,2.403,-1.941,4.455
H13,1.749,-3.347,3.574
H14,0.122,-1.133,3.667
H15,-1.418,0.027,2.174
H16,-1.868,-0.408,-0.380
H17,-1.698,1.262,0.210
H18,-1.483,1.575,-3.466
H19,-2.355,2.110,-2.028
H20,-2.526,0.446,-2.602
H21,-0.579,-1.169,-2.409
H22,0.470,-0.029,-3.258
H23,0.937,-0.646,-1.667
H24,0.702,2.351,-2.423
H25,-0.181,2.878,-0.987
H26,1.175,1.755,-0.826